Tautomers (computed, isolated molecules, 298.15 K, ±0.4 kcal/mol):

tautomer A: tautomer B | ΔH (A to B) (kcal/mol) | ΔG (A to B) (kcal/mol) | B at equilibrium (%)
Cc1cncc(S)c1: C=C1C=NCC(=S)C1 | 31.1 | 32.1 | <1
Cc1cncc(S)c1: CC1=CC(=S)CN=C1 | 23.0 | 23.4 | <1
Cc1cncc(S)c1: C=C1C=NC=C(S)C1 | 29.4 | 30.0 | <1
N#Cc1cncc(O)c1: N#CC1=CN=CC(=O)C1 | 21.0 | 20.1 | <1
NCc1cncc(O)c1: NCC1=CN=CC(=O)C1 | 19.4 | 18.8 | <1